# Calculated electron affinities of radicals (isolated molecules, 298.15 K, ±0.6 kcal/mol)

radical	anion	electron affinity (kcal/mol)
CC(C)(C)c1cccc2cc(C[O])[nH]c12	CC(C)(C)c1cccc2cc(C[O-])[nH]c12	61.6
CC(C)(C)c1cccc2c1[N]C(CO)=C2	CC(C)(C)c1cccc2cc(CO)[n-]c12	64.7
CC(C)(C)c1cccc2cc([NH])[nH]c12	CC(C)(C)c1cccc2cc([NH-])[nH]c12	38.0
CC(C)(C)c1cccc2c1[N]C(N)=C2	CC(C)(C)c1cccc2cc(N)[n-]c12	51.3
CC(C)(C)c1cccc2cc([O])[nH]c12	CC(C)(C)c1cccc2cc([O-])[nH]c12	47.5
CC(C)(C)c1cccc2c1[N]C(O)=C2	CC(C)(C)c1cccc2cc(O)[n-]c12	56.2
[CH2]S(=O)(=O)c1cc2cccc(C(C)(C)C)c2[nH]1	[CH2-]S(=O)(=O)c1cc2cccc(C(C)(C)C)c2[nH]1	59.4
CC(C)(C)c1cccc2c1[N]C(S(C)(=O)=O)=C2	CC(C)(C)c1cccc2cc(S(C)(=O)=O)[n-]c12	75.3